# Computed bond strengths (isolated molecules, 298.15 K, from a machine-learned potential, ±1.7 kJ/mol)

## [N-]=[N+]=NC(=O)C=CBr

| bond | radicals formed | bond dissociation enthalpy (kJ/mol) |
| --- | --- | --- |
| C-H | [N-]=[N+]=NC(=O)[C]=CBr + [H] | 474 |
| C-H | [N-]=[N+]=NC(=O)C=[C]Br + [H] | 457 |
| C-C | [N-]=[N+]=N[C]=O + [CH]=CBr | 419 |
| C-Br | [CH]=CC(=O)N=[N+]=[N-] + [Br] | 336 |
| C-N | [N]=[N+]=[N-] + O=[C]C=CBr | 327 |

## [N-]=[N+]=NC(=O)C=CCN

| bond | radicals formed | bond dissociation enthalpy (kJ/mol) |
| --- | --- | --- |
| C-H | [N-]=[N+]=NC(=O)[C]=CCN + [H] | 472 |
| C-H | [N-]=[N+]=NC(=O)C=[C]CN + [H] | 455 |
| C-C | [N-]=[N+]=N[C]=O + [CH]=CCN | 433 |
| N-H | [N-]=[N+]=NC(=O)C=CC[NH] + [H] | 420 |
| C-C | [CH]=CC(=O)N=[N+]=[N-] + [CH2]N | 401 |
| C-N | [N]=[N+]=[N-] + NCC=C[C]=O | 327 |
| C-H | [N-]=[N+]=NC(=O)C=C[CH]N + [H] | 302 |
| C-N | [CH2]C=CC(=O)N=[N+]=[N-] + [NH2] | 288 |

## [SiH3]C=CC1CC1

| bond | radicals formed | bond dissociation enthalpy (kJ/mol) |
| --- | --- | --- |
| C-H | [SiH3]C=CC1[CH]C1 + [H] | 451 |
| C-C | [CH]=C[SiH3] + [CH]1CC1 | 450 |
| C-H | [SiH3]C=[C]C1CC1 + [H] | 439 |
| C-H | [SiH3][C]=CC1CC1 + [H] | 429 |
| C-Si | [SiH3] + [CH]=CC1CC1 | 406 |
| C-H | [SiH3]C=C[C]1CC1 + [H] | 394 |
| Si-H | [SiH2]C=CC1CC1 + [H] | 374 |

## C=C(C)C=N

| bond | radicals formed | bond dissociation enthalpy (kJ/mol) |
| --- | --- | --- |
| C-H | [CH]=C(C)C=N + [H] | 471 |
| C-C | C=[C]C + [CH]=N | 425 |
| C-C | C=[C]C=N + [CH3] | 408 |
| C-H | C=C(C)[C]=N + [H] | 407 |
| N-H | C=C(C)C=[N] + [H] | 381 |
| C-H | [CH2]C(=C)C=N + [H] | 378 |

## C=CC=N

| bond | radicals formed | bond dissociation enthalpy (kJ/mol) |
| --- | --- | --- |
| C-H | [CH]=CC=N + [H] | 467 |
| C-H | C=[C]C=N + [H] | 441 |
| C-C | [CH]=C + [CH]=N | 430 |
| C-H | C=C[C]=N + [H] | 406 |
| N-H | C=CC=[N] + [H] | 381 |

## C=N

| bond | radicals formed | bond dissociation enthalpy (kJ/mol) |
| --- | --- | --- |
| C-H | [CH]=N + [H] | 401 |
| N-H | C=[N] + [H] | 367 |